Vibrations (calculated, isolated molecules, harmonic)

C=CCC(=O)N(C)C[N+](=O)[O-], C6H10N2O3

Frequencies (harmonic, cm-1): 40, 71, 80, 86, 102, 143, 166, 184, 322, 349, 376, 411, 482, 525, 555, 573, 599, 692, 745, 821, 896, 936, 958, 974, 986, 1022, 1077, 1092, 1149, 1155, 1230, 1277, 1328, 1339, 1360, 1369, 1409, 1430, 1452, 1466, 1477, 1493, 1495, 1533, 1628, 1694, 1746, 3046, 3047, 3100, 3112, 3113, 3149, 3161, 3182, 3192, 3244
Zero-point energy: 4.565 eV
Entropy at 298.15 K (vibrations below 60 cm^-1 counted as 60): 450.2 J/(mol K)
Rotational constants (GHz): 1.888, 0.759, 0.717

C=CCC(=O)N(C)Cc1ccc(N)cc1, C12H16N2O

Frequencies (harmonic, cm-1): 23, 47, 60, 78, 98, 101, 141, 171, 192, 218, 278, 279, 342, 358, 386, 418, 426, 469, 482, 499, 554, 570, 601, 641, 651, 716, 733, 794, 802, 833, 845, 864, 925, 945, 947, 960, 974, 992, 1018, 1023, 1035, 1085, 1094, 1139, 1144, 1156, 1196, 1199, 1236, 1249, 1300, 1308, 1325, 1344, 1357, 1366, 1384, 1447, 1460, 1472, 1476, 1482, 1493, 1498, 1543, 1558, 1633, 1657, 1674, 1691, 1707, 3026, 3045, 3051, 3081, 3099, 3136, 3141, 3155, 3162, 3170, 3180, 3185, 3189, 3236, 3565, 3667
Zero-point energy: 7.144 eV
Entropy at 298.15 K (vibrations below 60 cm^-1 counted as 60): 516.4 J/(mol K)
Rotational constants (GHz): 1.091, 0.355, 0.327

C=CCCC(=O)N(C)CC(=O)OC, C9H15NO3

Frequencies (harmonic, cm-1): 24, 32, 58, 70, 87, 110, 127, 144, 156, 163, 174, 247, 296, 308, 358, 367, 405, 439, 548, 566, 583, 624, 662, 721, 802, 834, 909, 935, 951, 961, 998, 1025, 1026, 1062, 1080, 1130, 1145, 1152, 1186, 1218, 1220, 1232, 1256, 1287, 1319, 1331, 1339, 1381, 1405, 1444, 1450, 1462, 1467, 1480, 1482, 1492, 1497, 1505, 1508, 1536, 1696, 1727, 1804, 3032, 3034, 3058, 3067, 3075, 3077, 3106, 3107, 3136, 3145, 3146, 3150, 3162, 3183, 3235
Zero-point energy: 6.430 eV
Entropy at 298.15 K (vibrations below 60 cm^-1 counted as 60): 519.7 J/(mol K)
Rotational constants (GHz): 1.886, 0.321, 0.304

C=CCCC(=O)N(C)CC(F)(F)F, C8H12F3NO

Frequencies (harmonic, cm-1): 27, 39, 61, 72, 92, 116, 142, 158, 219, 259, 276, 296, 328, 355, 437, 448, 517, 536, 571, 577, 599, 671, 697, 777, 847, 864, 918, 935, 942, 1013, 1024, 1038, 1063, 1119, 1139, 1154, 1188, 1205, 1217, 1273, 1291, 1310, 1315, 1340, 1366, 1378, 1424, 1446, 1458, 1464, 1468, 1482, 1490, 1507, 1534, 1693, 1736, 3033, 3044, 3051, 3078, 3083, 3102, 3119, 3140, 3150, 3155, 3170, 3234
Zero-point energy: 5.410 eV
Entropy at 298.15 K (vibrations below 60 cm^-1 counted as 60): 497.2 J/(mol K)
Rotational constants (GHz): 1.387, 0.406, 0.375

C=CCCC(=O)N(C)CF, C7H12FNO

Frequencies (harmonic, cm-1): 39, 68, 84, 85, 99, 126, 168, 230, 276, 353, 383, 446, 482, 506, 584, 639, 688, 786, 867, 919, 935, 973, 990, 1016, 1036, 1057, 1081, 1123, 1156, 1174, 1221, 1273, 1286, 1314, 1355, 1363, 1375, 1423, 1436, 1458, 1470, 1471, 1483, 1495, 1528, 1538, 1692, 1747, 3036, 3049, 3053, 3085, 3100, 3101, 3129, 3140, 3166, 3170, 3174, 3233
Zero-point energy: 5.067 eV
Entropy at 298.15 K (vibrations below 60 cm^-1 counted as 60): 446.8 J/(mol K)
Rotational constants (GHz): 2.132, 0.725, 0.629

C=CCCC(=O)N(C)CP(C)C, C9H18NOP

Frequencies (harmonic, cm-1): 23, 35, 66, 72, 88, 100, 113, 158, 182, 199, 204, 218, 242, 270, 282, 304, 362, 408, 443, 528, 576, 596, 678, 686, 720, 735, 763, 808, 836, 862, 896, 918, 933, 947, 967, 999, 1017, 1038, 1058, 1117, 1152, 1155, 1206, 1218, 1278, 1298, 1310, 1310, 1318, 1335, 1365, 1374, 1447, 1453, 1456, 1460, 1466, 1468, 1476, 1479, 1482, 1492, 1504, 1541, 1690, 1707, 3021, 3025, 3027, 3032, 3034, 3048, 3082, 3088, 3101, 3112, 3113, 3122, 3126, 3128, 3138, 3171, 3180, 3231
Zero-point energy: 7.047 eV
Entropy at 298.15 K (vibrations below 60 cm^-1 counted as 60): 528.9 J/(mol K)
Rotational constants (GHz): 1.401, 0.402, 0.354